Computed geometry (gas phase, Å, at the energy minimum):

CN(c1ccon1)c1cncc2c(NO)c(Cl)ccc12, C13H11ClN4O2

31
C13H11ClN4O2
H 0.21 2.62 1.94
N -2.40 0.05 0.75
C 1.24 -0.22 -1.38
C 0.03 -0.20 -0.64
C -0.00 -0.09 0.77
C 1.84 -1.42 1.66
Cl -0.01 -0.56 -5.14
H 1.74 -1.98 0.74
C 0.85 2.10 2.64
N 1.22 -0.11 1.49
H -4.04 -1.33 -2.82
N -2.48 -0.43 -3.41
O 2.11 1.60 4.39
C 1.20 -0.31 -2.75
C 1.37 0.77 2.54
C 1.36 2.54 3.81
H -1.26 0.11 2.48
C -1.24 -0.39 -2.74
H 2.90 -1.29 1.90
H -3.35 -0.06 -1.05
H -2.31 -0.52 -4.41
H 2.11 -0.31 -3.33
H 1.37 -1.98 2.47
H 2.18 -0.15 -0.86
C -2.39 -0.09 -0.55
N 2.11 0.46 3.58
C -1.21 -0.25 -1.32
C -0.04 -0.41 -3.42
C -1.22 0.02 1.40
O -3.17 -1.64 -3.06
H 1.27 3.47 4.34

Rotational constants (GHz): 0.727, 0.162, 0.144

CN(c1ccsc1)C1CCCC1, C10H15NS

27
C10H15NS
C -0.62 -1.65 1.16
H 3.04 3.42 -2.20
H 0.09 -2.32 0.67
H 1.86 -1.23 1.48
C -1.46 -0.30 -0.70
C -2.15 -1.67 -0.65
H -2.20 -3.15 0.98
H -0.88 2.32 -0.20
N 0.88 0.03 0.11
H -0.83 0.49 1.24
C 1.83 -0.18 1.20
H -2.21 0.50 -0.61
H -1.60 -2.38 -1.27
C -0.49 -0.26 0.51
H -2.76 -1.53 1.42
C 0.13 2.30 -0.58
H -0.92 -0.13 -1.63
H 2.83 0.11 0.88
C 2.25 2.92 -1.66
C -2.03 -2.09 0.81
H -3.17 -1.64 -1.02
S 0.73 3.66 -1.43
H -0.41 -1.64 2.22
H 1.57 0.42 2.08
H 3.15 1.01 -1.19
C 1.06 1.30 -0.49
C 2.29 1.67 -1.12

Rotational constants (GHz): 1.799, 0.471, 0.404

CN(c1ccsc1)c1c(C(F)(F)F)nnn1C(F)F, C9H7F5N4S

26
C9H7F5N4S
C -1.99 -0.16 -0.86
N 1.11 -2.80 0.77
N 0.59 -2.06 -0.24
F 1.49 -1.67 -2.29
H -2.21 -1.22 -0.94
H 1.25 -3.50 -1.53
C 1.29 1.64 -0.33
C -0.85 2.45 -0.76
H -2.59 0.27 -0.05
H -1.91 2.52 -0.93
C -0.13 -0.03 2.65
H -2.26 0.32 -1.79
N -0.56 0.01 -0.63
F -0.53 -0.66 3.75
N 0.90 -2.15 1.87
C 0.24 -0.99 1.58
F 0.88 0.77 2.99
H 2.06 0.90 -0.17
C 0.03 -0.91 0.23
F -0.44 -2.65 -2.18
H 2.46 3.49 -0.22
F -1.14 0.75 2.24
C -0.08 1.33 -0.56
C 1.52 2.98 -0.36
S 0.10 3.88 -0.67
C 0.75 -2.54 -1.58

Rotational constants (GHz): 0.417, 0.324, 0.224

CN(c1ccsc1)c1ccncn1, C9H9N3S

22
C9H9N3S
H 0.49 -1.22 -4.09
N 0.21 1.33 1.86
H -2.28 1.00 1.43
C -1.58 -1.64 -1.28
H -2.81 0.64 -0.23
H 1.51 -1.19 0.03
C 2.48 -0.14 1.63
N 2.43 0.81 2.58
S -1.28 -2.32 -2.82
H 1.21 2.26 3.39
C -2.00 1.03 0.38
C 0.28 0.38 0.92
H 0.85 0.50 -2.12
C 0.13 -0.30 -2.12
H 3.40 -0.71 1.58
H -2.33 -2.06 -0.63
C 1.44 -0.40 0.77
N -0.83 0.20 0.14
C -0.04 -1.18 -3.15
H -1.81 2.07 0.11
C 1.29 1.48 2.63
C -0.76 -0.57 -1.04

Rotational constants (GHz): 1.774, 0.411, 0.360